# Conformers, calculated (gas phase, atoms numbered as in the SMILES, hydrogens last, machine-learned potential, ±0.4 kJ/mol)

## C=CS(=O)(=O)CCB(O)O

| conformer | shape | relative energy (kJ/mol) |
| --- | --- | --- |
| 1 | C1-C2-S3-O4 -133°; C2-S3-C6-C7 177°; S3-C6-C7-B8 179°; C6-C7-B8-O9 174°; C7-B8-O9-H18 -1° | 0.00 |
| 2 | C1-C2-S3-O4 -131°; C2-S3-C6-C7 -65°; S3-C6-C7-B8 80°; C6-C7-B8-O9 33°; C7-B8-O9-H18 177° | 0.67 |
| 3 | C1-C2-S3-O4 9°; C2-S3-C6-C7 65°; S3-C6-C7-B8 57°; C6-C7-B8-O9 58°; C7-B8-O9-H18 -10° | 4.59 |

## CSC1=C[C@@H](c2ccncc2)C1

| conformer | shape | relative energy (kJ/mol) |
| --- | --- | --- |
| 1 | C1-S2-C3-C4 0°; C4-C5-C6-C7 -141° | 0.00 |
| 2 | C1-S2-C3-C4 -161°; C4-C5-C6-C7 -155° | 7.13 |

## C=C[C@@H](C)OC(=O)CNC(C)=O

| conformer | shape | relative energy (kJ/mol) |
| --- | --- | --- |
| 1 | C1-C2-C3-C4 130°; C2-C3-O5-C6 84°; C3-O5-C6-O7 4°; O5-C6-C8-N9 -177°; C6-C8-N9-C10 178° | 0.00 |
| 2 | C1-C2-C3-C4 128°; C2-C3-O5-C6 84°; C3-O5-C6-O7 3°; O5-C6-C8-N9 -179°; C6-C8-N9-C10 174° | 0.16 |
| 3 | C1-C2-C3-C4 -121°; C2-C3-O5-C6 155°; C3-O5-C6-O7 -1°; O5-C6-C8-N9 179°; C6-C8-N9-C10 176° | 1.36 |
| 4 | C1-C2-C3-C4 9°; C2-C3-O5-C6 153°; C3-O5-C6-O7 -1°; O5-C6-C8-N9 179°; C6-C8-N9-C10 180° | 2.59 |
| 5 | C1-C2-C3-C4 5°; C2-C3-O5-C6 80°; C3-O5-C6-O7 0°; O5-C6-C8-N9 -179°; C6-C8-N9-C10 -179° | 2.64 |

## CC(=O)C[C@@H](C#N)CC(C)C

| conformer | shape | relative energy (kJ/mol) |
| --- | --- | --- |
| 1 | C1-C2-C4-C5 -162°; C2-C4-C5-C6 69°; C4-C5-C8-C9 -178°; C5-C8-C9-C10 177° | 0.00 |
| 2 | C1-C2-C4-C5 174°; C2-C4-C5-C6 163°; C4-C5-C8-C9 155°; C5-C8-C9-C10 -176° | 2.24 |
| 3 | C1-C2-C4-C5 159°; C2-C4-C5-C6 148°; C4-C5-C8-C9 63°; C5-C8-C9-C10 68° | 3.02 |
| 4 | C1-C2-C4-C5 -123°; C2-C4-C5-C6 65°; C4-C5-C8-C9 60°; C5-C8-C9-C10 56° | 4.18 |
| 5 | C1-C2-C4-C5 96°; C2-C4-C5-C6 -64°; C4-C5-C8-C9 179°; C5-C8-C9-C10 177° | 5.40 |

## CN(c1ccon1)[C@@H]1C[C@@H]2CCCC[C@@]23CCCC[C@@H]3N1

| conformer | shape | relative energy (kJ/mol) |
| --- | --- | --- |
| 1 | C1-N2-C3-C4 178°; C1-N2-C8-C9 -85°; N2 on C8 equatorial; C11 on C10 equatorial; C14 on C15 axial; C16 on C15 equatorial; C19 on C20 equatorial; C9 on C10 axial; C16 on C15 axial; C20 on C15 equatorial; C14 on C15 axial; C10 on C15 equatorial; N21 on C20 equatorial | 0.00 |
| 2 | C1-N2-C3-C4 -39°; C1-N2-C8-C9 52°; N2 on C8 equatorial; C11 on C10 equatorial; C14 on C15 axial; C16 on C15 equatorial; C19 on C20 equatorial; C9 on C10 axial; C16 on C15 axial; C20 on C15 equatorial; C14 on C15 axial; C10 on C15 equatorial; N21 on C20 equatorial | 0.01 |
| 3 | C1-N2-C3-C4 25°; C1-N2-C8-C9 61°; N2 on C8 equatorial; C11 on C10 equatorial; C14 on C15 axial; C16 on C15 equatorial; C19 on C20 equatorial; C9 on C10 axial; C16 on C15 axial; C20 on C15 equatorial; C14 on C15 axial; C10 on C15 equatorial; N21 on C20 equatorial | 0.82 |
| 4 | C1-N2-C3-C4 -175°; C1-N2-C8-C9 60°; N2 on C8 equatorial; C11 on C10 equatorial; C14 on C15 axial; C16 on C15 equatorial; C19 on C20 equatorial; C9 on C10 axial; C16 on C15 axial; C20 on C15 equatorial; C14 on C15 axial; C10 on C15 equatorial; N21 on C20 equatorial | 0.96 |

## CN(c1ccon1)[C@@H]1C[C@@H]2CCCC[C@]23CCCC[C@@H]3N1

| conformer | shape | relative energy (kJ/mol) |
| --- | --- | --- |
| 1 | C1-N2-C3-C4 41°; C1-N2-C8-C9 -152°; N2 on C8 equatorial; C11 on C10 equatorial; C14 on C15 equatorial; C16 on C15 axial; C19 on C20 equatorial; C9 on C10 equatorial; C16 on C15 axial; C20 on C15 equatorial; C14 on C15 axial; C10 on C15 equatorial; N21 on C20 axial; hydrogen bond N21-H···N7 2.23 Å | 0.00 |
| 2 | C1-N2-C3-C4 -169°; C1-N2-C8-C9 -21°; N2 on C8 equatorial; C11 on C10 equatorial; C14 on C15 equatorial; C16 on C15 axial; C19 on C20 equatorial; C9 on C10 equatorial; C16 on C15 axial; C20 on C15 equatorial; C14 on C15 axial; C10 on C15 equatorial; N21 on C20 axial | 7.52 |
| 3 | C1-N2-C3-C4 170°; C1-N2-C8-C9 -160°; N2 on C8 equatorial; C11 on C10 equatorial; C14 on C15 equatorial; C16 on C15 axial; C19 on C20 equatorial; C9 on C10 equatorial; C16 on C15 axial; C20 on C15 equatorial; C14 on C15 axial; C10 on C15 equatorial; N21 on C20 axial | 13.10 |
| 4 | C1-N2-C3-C4 26°; C1-N2-C8-C9 70°; N2 on C8 equatorial; C11 on C10 equatorial; C14 on C15 equatorial; C16 on C15 axial; C19 on C20 equatorial; C9 on C10 equatorial; C16 on C15 axial; C20 on C15 equatorial; C14 on C15 axial; C10 on C15 equatorial; N21 on C20 axial | 14.20 |